## Reaction enthalpies from bond strengths (calculated, isolated molecules, 298.15 K, bond dissociation enthalpies in kJ/mol, machine-learned potential, ±1.9 kJ/mol)

COc1ccsn1 + Br -> COc1cc(Br)sn1 + [H][H]
Broken: C-H in COc1ccsn1 488.9, Br-H in Br 364.7
Formed: C-Br in COc1cc(Br)sn1 346.8, H-H in [H][H] 435.4
ΔH = 853.6 - 782.2 = 71.4 kJ/mol